**Conformers, computed (gas phase, atoms numbered as in the SMILES, hydrogens last, from a machine-learned potential, ±0.1 kcal/mol)**

**C1Cc2nnsc2CN1**

conformer: shape | ΔE (kcal/mol)
1: differs in other angles | 0.00
2: differs in other angles | 0.47

**C1Cc2nonc2CCN1**

1: differs in other angles | 0.00
2: differs in other angles | 2.99

**C1CN[C@H]2CCCc3onnc3[C@@H]2C1**

1: C5 on C4 equatorial; C12 on C13 equatorial | 0.00
2: differs in other angles | 4.04
3: differs in other angles | 4.27